# Computed reaction enthalpies from bond strengths (gas phase, 298.15 K, bond dissociation enthalpies in kcal/mol, from a machine-learned potential, ±0.5 kcal/mol)

O=C(O)c1cc(C(=O)O)on1 + C (methane) -> COC(=O)c1cc(C(=O)O)on1 + [H][H] (hydrogen); broken O-H in O=C(O)c1cc(C(=O)O)on1 111.9, C-H in C (methane) 104.7; formed O-C in COC(=O)c1cc(C(=O)O)on1 90.5, H-H in [H][H] (hydrogen) 104.1; ΔH 216.6 - 194.6 = 22.0 kcal/mol

C=Cc1cncc(F)c1 + O (water) -> C=Cc1cncc(O)c1 + F (hydrogen fluoride); broken C-F in C=Cc1cncc(F)c1 125.4, O-H in O (water) 118.6; formed C-O in C=Cc1cncc(O)c1 111.2, F-H in F (hydrogen fluoride) 136.3; ΔH 244.0 - 247.5 = -3.5 kcal/mol